**Computed proton affinities (gas phase, 298.15 K, from a machine-learned potential, ±0.6 kcal/mol)**

O=C(OO)c1ccco1

ion formed: atom, proton affinity (kcal/mol)
- OOC(=[OH+])c1ccco1: O, 195.4

O=Cc1ccc(-c2ccc(C(F)(F)F)cc2)o1

- [OH+]=Cc1ccc(-c2ccc(C(F)(F)F)cc2)o1: O, 207.6

O=Cc1ccc(-c2ccc(Cl)cc2)o1

- [OH+]=Cc1ccc(-c2ccc(Cl)cc2)o1: O, 211.4